# Reaction enthalpies from bond strengths, calculated (isolated molecules, 298.15 K, bond dissociation enthalpies in kJ/mol, from a machine-learned potential, ±1.8 kJ/mol)

CC(C)CBr + OO → CO + CC(O)CBr; broken C-C in CC(C)CBr 357.3, O-O in OO 209.5; formed C-O in CO 384.1, C-O in CC(O)CBr 390.5; ΔH 566.8 - 774.6 = -207.8 kJ/mol

CN(C)CBr + N → CN(C)N + CBr; broken N-C in CN(C)CBr 360.2, N-H in N 448.6; formed N-N in CN(C)N 260.9, C-H in CBr 420.9; ΔH 808.8 - 681.8 = 127.0 kJ/mol